Calculated deprotonation enthalpies (isolated molecules, 298.15 K, ±0.5 kcal/mol)

CS(=O)(=O)c1cncc(C2CC2)c1

ion formed,atom,deprotonation enthalpy (kcal/mol)
[CH2-]S(=O)(=O)c1cncc(C2CC2)c1,C,360.3

O=CC1CCC(=O)C(S)C1

ion formed,atom,deprotonation enthalpy (kcal/mol)
O=CC1CCC(=O)C([S-])C1,S,334.7
O=CC1CCC(=O)[C-](S)C1,C,349.0
O=C[C-]1CCC(=O)C(S)C1,C,349.6
O=CC1C[CH-]C(=O)C(S)C1,C,352.3

C#CC1CC(=O)N(Cc2ccccc2)C1

ion formed,atom,deprotonation enthalpy (kcal/mol)
C#CC1[CH-]C(=O)N(Cc2ccccc2)C1,C,366.9
[C-]#CC1CC(=O)N(Cc2ccccc2)C1,C,371.4

C=Cc1ccc2cccc(CN)c2c1

ion formed,atom,deprotonation enthalpy (kcal/mol)
C=Cc1ccc2cccc(C[NH-])c2c1,N,387.3

COC(=O)C1C=CC=CC=C1

ion formed,atom,deprotonation enthalpy (kcal/mol)
COC(=O)[C-]1C=CC=CC=C1,C,351.0

NCCC(N)O

ion formed,atom,deprotonation enthalpy (kcal/mol)
NCCC(N)[O-],O,367.1
[NH-]C(O)CCN,N,381.8

COC(=O)CSSCC(F)(F)F

ion formed,atom,deprotonation enthalpy (kcal/mol)
COC(=O)[CH-]SSCC(F)(F)F,C,341.9